# Interaction energies (calculated, isolated molecules, molecules kept rigid in the shapes that they have in contact, zero with the same shapes far apart, machine-learned potential, ±0.1 kcal/mol)

## CCC[C@@H]([SiH3])Br and c1cnc[nH]1, Si···N

| distance (Å) | interaction energy (kcal/mol) |
| --- | --- |
| 2.96 | -4.4 |
| 3.16 | -6.3 |
| 3.36 | -6.7 |
| 3.56 | -6.4 |
| 3.76 | -5.8 |
| 4.06 | -4.7 |
| 4.36 | -3.7 |
| 4.86 | -2.4 |
| 5.36 | -1.6 |
| 6.36 | -0.8 |
| 7.36 | -0.4 |
| 9.36 | -0.2 |

## C1=CNC=CC1 and O=c1cccc[nH]1, C···H

| distance (Å) | interaction energy (kcal/mol) |
| --- | --- |
| 1.99 | -3.9 |
| 2.19 | -6.8 |
| 2.39 | -7.4 |
| 2.59 | -7.0 |
| 2.79 | -6.2 |
| 3.09 | -4.9 |
| 3.39 | -3.8 |
| 3.89 | -2.4 |
| 4.39 | -1.5 |
| 5.39 | -0.7 |
| 6.39 | -0.4 |
| 8.39 | -0.1 |

## CC(=O)[C@@H](O)Br and O=c1cccc[nH]1, O···H

| distance (Å) | interaction energy (kcal/mol) |
| --- | --- |
| 1.57 | -5.6 |
| 1.77 | -11.1 |
| 1.97 | -12.3 |
| 2.17 | -11.6 |
| 2.37 | -10.3 |
| 2.67 | -8.0 |
| 2.97 | -6.1 |
| 3.47 | -4.0 |
| 3.97 | -2.6 |
| 4.97 | -1.3 |
| 5.97 | -0.7 |
| 7.97 | -0.3 |

## OCCF and Cl, O···Cl

| distance (Å) | interaction energy (kcal/mol) |
| --- | --- |
| 2.70 | -2.1 |
| 2.90 | -5.9 |
| 3.10 | -6.7 |
| 3.30 | -6.3 |
| 3.50 | -5.4 |
| 3.80 | -4.0 |
| 4.10 | -2.8 |
| 4.60 | -1.6 |
| 5.10 | -0.9 |
| 6.10 | -0.4 |
| 7.10 | -0.2 |
| 9.10 | 0.0 |

## CB(C)CS and Clc1ccccc1, S···C

| distance (Å) | interaction energy (kcal/mol) |
| --- | --- |
| 3.14 | -1.8 |
| 3.34 | -3.7 |
| 3.54 | -4.2 |
| 3.74 | -4.0 |
| 3.94 | -3.5 |
| 4.24 | -2.7 |
| 4.54 | -2.0 |
| 5.04 | -1.2 |
| 5.54 | -0.7 |
| 6.54 | -0.3 |
| 7.54 | -0.2 |
| 9.54 | -0.1 |

## NC(=S)NCO and c1cnc[nH]1, H···N

| distance (Å) | interaction energy (kcal/mol) |
| --- | --- |
| 1.42 | -8.3 |
| 1.62 | -15.1 |
| 1.82 | -16.6 |
| 2.02 | -15.7 |
| 2.22 | -14.1 |
| 2.52 | -11.3 |
| 2.82 | -8.8 |
| 3.32 | -5.8 |
| 3.82 | -3.9 |
| 4.82 | -1.8 |
| 5.82 | -0.9 |
| 7.82 | -0.3 |